# Geometry of CC(C)(C)[C@@H]1C[C@@H]([N+](=O)[O-])CCC1=O, C10H17NO3 (calculated, gas phase, Å, at the energy minimum)

Rotational constants (GHz): 1.029, 0.557, 0.439

31
CC(C)(C)[C@@H]1C[C@@H]([N+](=O)[O-])CCC1=O C10H17NO3
C -0.7434 -2.4250 -0.3946
C -1.2208 -0.9815 -0.5767
C -1.6138 -0.8045 -2.0452
C -2.4375 -0.7442 0.3178
C -0.0549 -0.0280 -0.2423
C 0.4215 -0.1001 1.2216
C 1.7079 0.6846 1.4380
N 2.8308 -0.0306 0.7089
O 2.9796 -1.2130 0.9725
O 3.5170 0.6008 -0.0795
C 1.5889 2.1328 1.0045
C 0.9740 2.2934 -0.3899
C -0.2757 1.4519 -0.5312
O -1.3497 1.9467 -0.7939
H -1.5229 -3.1115 -0.7263
H 0.1521 -2.6221 -0.9867
H -0.5220 -2.6621 0.6453
H -0.7498 -0.9563 -2.6960
H -2.3660 -1.5463 -2.3155
H -2.0231 0.1839 -2.2344
H -3.2386 -1.4254 0.0280
H -2.8041 0.2754 0.2250
H -2.2070 -0.9435 1.3654
H 0.7921 -0.3331 -0.8719
H -0.3353 0.3320 1.8791
H 0.5775 -1.1308 1.5268
H 2.0126 0.6162 2.4815
H 2.5580 2.6238 1.0496
H 0.9409 2.6164 1.7385
H 0.7136 3.3318 -0.5795
H 1.6981 1.9684 -1.1388